A relaxed molecule, computed positions (Å). Atoms in the order of the SMILES, hydrogens last

# C=C(CO/C=C/N(C)C)C(=O)O

Bonds of each atom but hydrogen, with their lengths:
C1: C2 1.333, H13 1.079, H14 1.078
C2: C1 1.333, C3 1.499, C10 1.479
C3: C2 1.499, O4 1.406, H15 1.095, H16 1.094
O4: C3 1.406, C5 1.368
C5: O4 1.368, C6 1.342, H17 1.078
C6: C5 1.342, N7 1.402, H18 1.080
N7: C6 1.402, C8 1.443, C9 1.452
C8: N7 1.443, H19 1.090, H20 1.088, H21 1.100
C9: N7 1.452, H22 1.089, H23 1.089, H24 1.099
C10: C2 1.479, O11 1.208, O12 1.347
O11: C10 1.208
O12: C10 1.347, H25 0.965

{"atoms": ["C", "C", "C", "O", "C", "C", "N", "C", "C", "C", "O", "O", "H", "H", "H", "H", "H", "H", "H", "H", "H", "H", "H", "H", "H"],
 "positions": [[-0.612, -1.49, -3.292], [-0.829, -0.301, -2.73], [-0.536, 0.023, -1.296], [0.011, -1.113, -0.674], [0.356, -0.96, 0.641], [0.149, 0.131, 1.394], [0.421, 0.229, 2.766], [1.084, -0.911, 3.352], [1.059, 1.484, 3.123], [-1.393, 0.836, -3.489], [-1.598, 1.924, -3.005], [-1.664, 0.559, -4.779], [-0.198, -2.298, -2.708], [-0.844, -1.655, -4.332], [-1.457, 0.334, -0.793], [0.161, 0.865, -1.241], [0.801, -1.865, 1.022], [-0.293, 1.023, 0.975], [0.466, -1.801, 3.233], [1.223, -0.729, 4.416], [2.068, -1.105, 2.9], [0.492, 2.313, 2.703], [1.068, 1.587, 4.207], [2.092, 1.548, 2.754], [-2.027, 1.372, -5.15]]}